# Enthalpies of isomers (calculated, isolated molecules, 298.15 K)

## C12H12N2O (±0.2 kcal/mol)

isomer: relative enthalpy (kcal/mol)
- C=C(C)C/C(=N\O)c1ccc(C#N)cc1: 0.0
- C=C(C)C/C(=N/O)c1ccc(C#N)cc1: 2.2

## C8H12BrN5 (±0.2 kcal/mol)

- C[C@H]1Cc2nnc(NN)nc2[C@H](Br)C1: 0.0
- C[C@H]1Cc2nnc(NN)nc2[C@@H](Br)C1: 1.5

## C11H19N5O (±0.3 kcal/mol)

- CCO[C@H]1NCCC[C@@H](/N=C/n2ccnc2)N1: 0.0
- CCO[C@H]1NCCC[C@H](/N=C/n2ccnc2)N1: 0.8
- CCO[C@H]1NCCC[C@@H](/N=C\n2ccnc2)N1: 5.8
- CCO[C@H]1NCCC[C@H](/N=C\n2ccnc2)N1: 7.6

## C8H13Cl (±0.4 kcal/mol)

- Cl[C@]12CCCC[C@H]1CC2: 0.0
- C=C(/C=C/Cl)C(C)(C)C: 13.3
- C=C[C@H](C)C[C@H](Cl)C=C: 15.8
- CC(C)/C(=C\Cl)C1CC1: 21.7
- C#CCC[C@H](Cl)C(C)C: 24.8
- CC(C)(C)CC#CCCl: 24.9

## C17H22N2O3S2 (±0.3 kcal/mol)

- C=Cc1snnc1O/C=C\CC(=O)[C@]12OCCCC[C@H]1CCCS2: 0.0
- C=Cc1snnc1O/C=C\CC(=O)[C@]12OCCCC[C@@H]1CCCS2: 1.3
- C=Cc1snnc1O/C=C/CC(=O)[C@]12OCCCC[C@H]1CCCS2: 3.6
- C=Cc1snnc1O/C=C/CC(=O)[C@]12OCCCC[C@@H]1CCCS2: 4.2

## C9H10N2O (±0.5 kcal/mol)

- OCCc1cncc2[nH]ccc12: 0.0
- N#CC[C@H]1CC[C@H](CC#N)C1=O: 4.3
- CC(=O)c1ccnc(C2CC2)n1: 14.9
- NC(=C=O)Cc1ccc(N)cc1: 20.0
- c1ccc(OC2=NNCC2)cc1: 30.1